## Enthalpies of homolysis of COCCC(=O)Cc1cccs1, calculated (gas phase, 298.15 K, ±2 kJ/mol)

bond	radicals formed	enthalpy of homolysis (kJ/mol)
C-C	COCC[C]=O + [CH2]c1cccs1	289
C-H	COCCC(=O)[CH]c1cccs1 + hydrogen atom ([H])	334
C-C	[CH2]OC + [CH2]C(=O)Cc1cccs1	339
C-O	methyl radical ([CH3]) + [O]CCC(=O)Cc1cccs1	353
C-C	[CH2]COC + O=[C]Cc1cccs1	357
C-O	methoxy radical (C[O]) + [CH2]CC(=O)Cc1cccs1	359
C-H	COC[CH]C(=O)Cc1cccs1 + hydrogen atom ([H])	388
C-H	CO[CH]CC(=O)Cc1cccs1 + hydrogen atom ([H])	398
C-H	[CH2]OCCC(=O)Cc1cccs1 + hydrogen atom ([H])	403
C-C	[CH2]C(=O)CCOC + [c]1cccs1	425
C-H	COCCC(=O)Cc1c[c]cs1 + hydrogen atom ([H])	482
C-H	COCCC(=O)Cc1[c]ccs1 + hydrogen atom ([H])	483
C-H	COCCC(=O)Cc1cc[c]s1 + hydrogen atom ([H])	491